Conformers of ClC/N=C\C=C/c1cccs1, computed (isolated molecules, atoms numbered as in the SMILES, hydrogens last, machine-learned potential, ±0.1 kcal/mol):

{"conformer": "1", "shape": "Cl1-C2-N3-C4 -82°; N3-C4-C5-C6 -164°; C5-C6-C7-C8 30°", "delta_e_kcal_per_mol": 0.00}
{"conformer": "2", "shape": "Cl1-C2-N3-C4 -66°; N3-C4-C5-C6 167°; C5-C6-C7-C8 -31°", "delta_e_kcal_per_mol": 0.10}
{"conformer": "3", "shape": "Cl1-C2-N3-C4 -170°; N3-C4-C5-C6 165°; C5-C6-C7-C8 -32°", "delta_e_kcal_per_mol": 1.20}